**Computed bond lengths and angles (gas phase, atoms numbered as in the SMILES, hydrogens last)**

NC(=O)/C=C/[C@@H](O)c1ccc([N+](=O)[O-])cc1:

| bond | length (Å) |
| --- | --- |
| N1-C2 | 1.360 |
| C2=O3 | 1.217 |
| C2-C4 | 1.489 |
| C4=C5 | 1.331 |
| C5-C6 | 1.495 |
| C6-O7 | 1.417 |
| C6-C8 | 1.516 |
| C8:C9 | 1.391 |
| C9:C10 | 1.390 |
| C10:C11 | 1.384 |
| C11-N12 | 1.469 |
| N12=O13 | 1.222 |
| N12-O14 | 1.222 |
| C11:C15 | 1.388 |
| C15:C16 | 1.386 |
| C16:C8 | 1.396 |

| angle | value (degrees) |
| --- | --- |
| N1-C2-O3 | 122.4 |
| N1-C2-C4 | 114.3 |
| O3-C2-C4 | 123.3 |
| C2-C4-C5 | 119.5 |
| C4-C5-C6 | 124.5 |
| C5-C6-O7 | 108.7 |
| C5-C6-C8 | 110.0 |
| O7-C6-C8 | 111.7 |
| C6-C8-C9 | 120.7 |
| C6-C8-C16 | 119.6 |
| C9-C8-C16 | 119.7 |
| C8-C9-C10 | 120.6 |
| C9-C10-C11 | 118.3 |
| C10-C11-N12 | 118.8 |

NC(=O)/C=C\[C@@H](O)c1ccc([N+](=O)[O-])cc1:

| bond | length (Å) |
| --- | --- |
| N1-C2 | 1.354 |
| C2=O3 | 1.226 |
| C2-C4 | 1.483 |
| C4=C5 | 1.338 |
| C5-C6 | 1.518 |
| C6-O7 | 1.409 |
| C6-C8 | 1.508 |
| C8:C9 | 1.396 |
| C9:C10 | 1.386 |
| C10:C11 | 1.387 |
| C11-N12 | 1.467 |
| N12=O13 | 1.222 |
| N12-O14 | 1.223 |
| C11:C15 | 1.384 |
| C15:C16 | 1.390 |
| C16:C8 | 1.391 |

| angle | value (degrees) |
| --- | --- |
| N1-C2-O3 | 121.4 |
| N1-C2-C4 | 114.8 |
| O3-C2-C4 | 123.7 |
| C2-C4-C5 | 123.9 |
| C4-C5-C6 | 125.5 |
| C5-C6-O7 | 111.2 |
| C5-C6-C8 | 110.7 |
| O7-C6-C8 | 109.4 |
| C6-C8-C9 | 119.1 |
| C6-C8-C16 | 121.3 |
| C9-C8-C16 | 119.6 |
| C8-C9-C10 | 120.9 |
| C9-C10-C11 | 118.2 |
| C10-C11-N12 | 118.7 |